Bond dissociation enthalpy by substituent, calculated (isolated molecules, 298.15 K, from a machine-learned potential, ±0.02 eV)

substituent: molecule; product; bond dissociation enthalpy (eV)
H: C=C(C)C(O)C(C)=O; [CH2]C(=O)C(O)C(=C)C + [H]; 4.173
4-chlorophenyl: C=C(C)C(O)C(=O)Cc1ccc(Cl)cc1; C=C(C)C(O)C(=O)[CH]c1ccc(Cl)cc1 + [H]; 3.610
hydroxy: C=C(C)C(O)C(=O)CO; C=C(C)C(O)C(=O)[CH]O + [H]; 3.484
ethyl: C=C(C)C(O)C(=O)CCC; C=C(C)C(O)C(=O)[CH]CC + [H]; 3.962
methyl: C=C(C)C(O)C(=O)CC; C=C(C)C(O)C(=O)[CH]C + [H]; 3.939
nitro: C=C(C)C(O)C(=O)C[N+](=O)[O-]; C=C(C)C(O)C(=O)[CH][N+](=O)[O-] + [H]; 4.154
cyclopropyl: C=C(C)C(O)C(=O)CC1CC1; C=C(C)C(O)C(=O)[CH]C1CC1 + [H]; 3.785
4-(trifluoromethyl)phenyl: C=C(C)C(O)C(=O)Cc1ccc(C(F)(F)F)cc1; C=C(C)C(O)C(=O)[CH]c1ccc(C(F)(F)F)cc1 + [H]; 3.740
dihydroxyboryl: C=C(C)C(O)C(=O)CB(O)O; C=C(C)C(O)C(=O)[CH]B(O)O + [H]; 4.008
fluoromethyl: C=C(C)C(O)C(=O)CCF; C=C(C)C(O)C(=O)[CH]CF + [H]; 4.048
carboxymethyl: C=C(C)C(O)C(=O)CCC(=O)O; C=C(C)C(O)C(=O)[CH]CC(=O)O + [H]; 4.118